Conformers, calculated (gas phase, atoms numbered as in the SMILES, hydrogens last, machine-learned potential, ±0.4 kJ/mol):

**C[C@@H](CC(N)=O)N[N+](=O)[O-]**

{"conformer": "1", "shape": "C1-C2-C3-C4 60°; C2-C3-C4-N5 -156°; C3-C4-N5-H17 -172°; C1-C2-N7-N8 169°; C2-N7-N8-O9 157°; hydrogen bond N7-H···O6 2.14 Å", "energy_above_the_lowest_kj_per_mol": 0.0}
{"conformer": "2", "shape": "C1-C2-C3-C4 61°; C2-C3-C4-N5 -149°; C3-C4-N5-H17 -2°; C1-C2-N7-N8 65°; C2-N7-N8-O9 26°; hydrogen bond N7-H···O6 2.07 Å", "energy_above_the_lowest_kj_per_mol": 0.5}
{"conformer": "3", "shape": "C1-C2-C3-C4 -178°; C2-C3-C4-N5 121°; C3-C4-N5-H17 1°; C1-C2-N7-N8 84°; C2-N7-N8-O9 161°; hydrogen bond N7-H···O6 1.97 Å", "energy_above_the_lowest_kj_per_mol": 5.1}
{"conformer": "4", "shape": "C1-C2-C3-C4 -171°; C2-C3-C4-N5 -178°; C3-C4-N5-H17 176°; C1-C2-N7-N8 -75°; C2-N7-N8-O9 26°", "energy_above_the_lowest_kj_per_mol": 5.4}
{"conformer": "5", "shape": "C1-C2-C3-C4 55°; C2-C3-C4-N5 80°; C3-C4-N5-H17 21°; C1-C2-N7-N8 176°; C2-N7-N8-O9 147°", "energy_above_the_lowest_kj_per_mol": 8.6}

19
C[C@@H](CC(N)=O)N[N+](=O)[O-] conformer 1, 0.0 kJ/mol
C 1.1900 0.9499 -1.2808
C 1.0059 0.1575 0.0032
C -0.2827 0.5190 0.7448
C -1.5352 0.2592 -0.0687
N -2.6198 0.9872 0.2905
O -1.5778 -0.5514 -0.9802
N 1.0705 -1.2620 -0.3369
N 1.1599 -2.1387 0.7264
O 0.7785 -3.2765 0.5164
O 1.6496 -1.7244 1.7668
H 1.1752 2.0161 -1.0589
H 0.3956 0.7346 -1.9928
H 2.1453 0.7047 -1.7385
H 1.8410 0.3520 0.6706
H -0.3495 -0.0724 1.6613
H -0.2446 1.5668 1.0466
H -3.4999 0.7667 -0.1395
H -2.6053 1.5850 1.0937
H 0.3033 -1.5731 -0.9240

19
C[C@@H](CC(N)=O)N[N+](=O)[O-] conformer 2, 0.5 kJ/mol
C -1.5164 0.0054 0.6642
C -0.0209 0.2439 0.8265
C 0.8189 -0.8756 0.2183
C 0.6074 -1.0501 -1.2731
N 0.7574 -2.3120 -1.7396
O 0.3366 -0.1180 -2.0126
N 0.4258 1.5003 0.2294
N -0.0584 2.6554 0.7976
O -0.3829 2.6148 1.9745
O -0.0740 3.6422 0.0810
H -1.7848 -0.0619 -0.3893
H -1.8030 -0.9227 1.1588
H -2.0792 0.8162 1.1216
H 0.2221 0.3047 1.8847
H 0.5930 -1.8061 0.7399
H 1.8778 -0.6592 0.3718
H 1.0264 -3.0683 -1.1419
H 0.7171 -2.4589 -2.7319
H 0.3372 1.5499 -0.7798

19
C[C@@H](CC(N)=O)N[N+](=O)[O-] conformer 3, 5.1 kJ/mol
C 0.1245 -0.4421 2.0590
C -0.2142 -0.1108 0.6155
C 1.0384 0.3883 -0.1101
C 0.7708 0.7910 -1.5428
N 1.0549 2.0707 -1.8721
O 0.3182 -0.0017 -2.3549
N -0.6886 -1.2945 -0.1013
N -2.0260 -1.6001 0.0455
O -2.5018 -2.3366 -0.7997
O -2.6096 -1.1451 1.0174
H 0.4735 0.4513 2.5766
H -0.7490 -0.8242 2.5773
H 0.9112 -1.1953 2.0897
H -0.9875 0.6622 0.5875
H 1.4571 1.2136 0.4642
H 1.7782 -0.4140 -0.1287
H 1.4301 2.7194 -1.2089
H 0.8941 2.3670 -2.8178
H -0.4742 -1.2991 -1.0966

19
C[C@@H](CC(N)=O)N[N+](=O)[O-] conformer 4, 5.4 kJ/mol
C 1.1476 -0.8068 -1.7581
C 0.8586 -0.3022 -0.3545
C -0.2169 0.7774 -0.3296
C -0.3353 1.4232 1.0381
N -1.2985 2.3696 1.1468
O 0.3961 1.1302 1.9685
N 0.5998 -1.3863 0.6004
N -0.6152 -2.0355 0.5516
O -1.2105 -2.0577 -0.5155
O -0.9748 -2.5764 1.5829
H 0.2503 -1.1823 -2.2401
H 1.8845 -1.6064 -1.7220
H 1.5542 0.0088 -2.3552
H 1.7710 0.1336 0.0519
H -1.1800 0.3628 -0.6312
H 0.0373 1.5516 -1.0565
H -1.4582 2.7839 2.0466
H -1.9604 2.5268 0.4120
H 0.7505 -1.1142 1.5638

**COCCCCc1ccncc1**

{"conformer": "1", "shape": "C1-O2-C3-C4 179°; O2-C3-C4-C5 -62°; C3-C4-C5-C6 178°; C4-C5-C6-C7 64°; C5-C6-C7-C8 72°", "energy_above_the_lowest_kj_per_mol": 0.0}
{"conformer": "2", "shape": "C1-O2-C3-C4 -180°; O2-C3-C4-C5 64°; C3-C4-C5-C6 -180°; C4-C5-C6-C7 -179°; C5-C6-C7-C8 95°", "energy_above_the_lowest_kj_per_mol": 0.7}
{"conformer": "3", "shape": "C1-O2-C3-C4 179°; O2-C3-C4-C5 54°; C3-C4-C5-C6 58°; C4-C5-C6-C7 59°; C5-C6-C7-C8 62°", "energy_above_the_lowest_kj_per_mol": 0.8}
{"conformer": "4", "shape": "C1-O2-C3-C4 180°; O2-C3-C4-C5 73°; C3-C4-C5-C6 -72°; C4-C5-C6-C7 -63°; C5-C6-C7-C8 -77°", "energy_above_the_lowest_kj_per_mol": 1.1}
{"conformer": "5", "shape": "C1-O2-C3-C4 -179°; O2-C3-C4-C5 -56°; C3-C4-C5-C6 -58°; C4-C5-C6-C7 -175°; C5-C6-C7-C8 -81°", "energy_above_the_lowest_kj_per_mol": 1.6}

**CS(=O)(=O)CNC(=O)NCC1CC1**

{"conformer": "1", "shape": "C1-S2-C5-N6 -71°; S2-C5-N6-C7 92°; C5-N6-C7-O8 10°; N6-C7-N9-C10 -168°; C7-N9-C10-C11 77°", "energy_above_the_lowest_kj_per_mol": 0.0}
{"conformer": "2", "shape": "C1-S2-C5-N6 72°; S2-C5-N6-C7 -92°; C5-N6-C7-O8 -10°; N6-C7-N9-C10 171°; C7-N9-C10-C11 171°", "energy_above_the_lowest_kj_per_mol": 0.8}
{"conformer": "3", "shape": "C1-S2-C5-N6 -76°; S2-C5-N6-C7 90°; C5-N6-C7-O8 11°; N6-C7-N9-C10 5°; C7-N9-C10-C11 -172°", "energy_above_the_lowest_kj_per_mol": 5.0}
{"conformer": "4", "shape": "C1-S2-C5-N6 -56°; S2-C5-N6-C7 -96°; C5-N6-C7-O8 -152°; N6-C7-N9-C10 173°; C7-N9-C10-C11 170°; hydrogen bond N9-H···O4 2.01 Å", "energy_above_the_lowest_kj_per_mol": 6.6}
{"conformer": "5", "shape": "C1-S2-C5-N6 -70°; S2-C5-N6-C7 95°; C5-N6-C7-O8 10°; N6-C7-N9-C10 7°; C7-N9-C10-C11 90°", "energy_above_the_lowest_kj_per_mol": 6.7}

**O=S(=O)([C@@H]1CCCSNC1)[C@@H]1CCCCS1**

{"conformer": "1", "shape": "O1-S2-C4-C5 -54°; O1-S2-C11-C12 63°", "energy_above_the_lowest_kj_per_mol": 0.0}
{"conformer": "2", "shape": "O1-S2-C4-C5 64°; O1-S2-C11-C12 -66°", "energy_above_the_lowest_kj_per_mol": 0.4}
{"conformer": "3", "shape": "O1-S2-C4-C5 70°; O1-S2-C11-C12 -67°; S2 on C11 equatorial", "energy_above_the_lowest_kj_per_mol": 3.6}
{"conformer": "4", "shape": "O1-S2-C4-C5 151°; O1-S2-C11-C12 -65°", "energy_above_the_lowest_kj_per_mol": 7.1}
{"conformer": "5", "shape": "O1-S2-C4-C5 -71°; O1-S2-C11-C12 -65°", "energy_above_the_lowest_kj_per_mol": 8.5}